Geometry, computed (gas phase, Å, at the energy minimum)

Cc1cc(C(N)=O)c2c(F)c(CO)nnc2c1, C11H10FN3O2:

Rotational constants (GHz): 0.696, 0.377, 0.254

27
Cc1cc(C(N)=O)c2c(F)c(CO)nnc2c1 C11H10FN3O2
C 2.74 2.68 1.39
N 0.88 -0.33 2.28
C 1.80 1.51 1.23
C -0.71 -1.72 1.21
H -1.95 -1.57 -1.92
O 0.75 0.41 -3.08
N -1.45 0.97 -3.06
H 2.19 3.60 1.20
H -3.45 -2.88 -0.03
H -0.74 -2.28 2.13
C 0.26 0.17 -0.03
C -2.43 -3.21 0.16
C 1.10 1.28 0.07
H -2.40 -3.72 1.13
H -2.17 -3.94 -0.61
N 1.68 0.70 2.29
C -0.52 -0.21 -1.16
C -1.37 -1.28 -1.06
F 1.21 2.15 -0.93
O 3.32 2.72 2.66
C -1.48 -2.05 0.13
H -2.25 1.15 -2.49
C -0.32 0.44 -2.51
H -1.35 1.46 -3.93
C 0.17 -0.60 1.15
H 3.52 2.61 0.62
H 2.99 1.95 3.14

Cc1cc(C(N)=O)ccc1Br, C8H8BrNO:

Rotational constants (GHz): 2.236, 0.368, 0.319

19
Cc1cc(C(N)=O)ccc1Br C8H8BrNO
C 0.22 0.19 -0.84
C 2.21 -1.21 -1.48
H -1.71 0.19 1.95
H 2.12 -2.27 -1.76
C 1.13 -0.82 -0.52
C 0.98 -1.44 0.72
C -1.70 1.67 -0.40
H -2.07 2.28 1.53
H 2.14 -0.61 -2.39
H 3.19 -1.08 -1.04
H -0.11 -1.60 2.56
C -0.78 0.58 0.04
H -2.91 3.12 0.30
Br 2.17 -2.81 1.24
H 0.28 0.69 -1.80
C -0.02 -1.08 1.61
C -0.91 -0.07 1.27
N -2.40 2.31 0.58
O -1.83 1.96 -1.58

Cc1cc(C(N)=O)ccc1C(=O)C[C@@H]1CNC[C@@H]([C@@H](N)F)[C@H]1N, C16H23FN4O2:

Rotational constants (GHz): 0.440, 0.137, 0.122

46
Cc1cc(C(N)=O)ccc1C(=O)C[C@@H]1CNC[C@@H]([C@@H](N)F)[C@H]1N C16H23FN4O2
H -4.43 -2.60 -1.51
C 0.39 -2.60 -1.11
H 1.63 4.25 -2.44
C 0.25 2.80 0.24
H -1.10 -0.70 2.28
H 1.35 0.71 2.57
H -0.22 0.78 0.63
H -1.18 -2.36 2.82
H -3.19 -2.76 0.27
C 2.23 -0.59 0.30
H 0.13 -0.07 -1.48
C 1.91 0.90 0.50
H 0.27 4.13 1.94
H -4.93 -3.75 -2.68
O -2.68 -4.61 -3.15
H 3.21 -0.79 0.74
H -2.63 -1.58 2.15
H -0.39 -3.60 -2.85
C -2.96 -3.82 -2.27
H 2.65 1.46 -0.08
H 2.28 -0.79 -0.77
H -0.30 2.49 2.29
H 0.87 1.30 -2.02
C -2.18 -2.70 -0.13
H 3.06 1.08 2.32
H 1.99 3.03 3.05
C 0.44 3.08 1.73
H -0.78 3.00 -0.04
C -1.91 -3.21 -1.39
N -4.24 -3.45 -2.01
O 1.31 -1.74 2.17
C 1.12 3.76 -0.56
H 0.17 3.49 -2.32
C -1.55 -1.67 2.06
C 1.23 -1.51 0.98
C 0.12 -2.09 0.17
N 1.81 2.74 2.10
H 2.14 3.77 -0.19
C -1.19 -2.16 0.68
H 1.40 -2.56 -1.49
C -0.60 -3.18 -1.88
F 0.63 5.06 -0.27
N 1.12 3.53 -1.95
C 0.51 1.30 -0.01
C 2.05 1.31 1.97
N 0.18 0.93 -1.38

Cc1cc(C(N)=O)ccc1C(=O)C[C@@H]1CNC[C@@H]([C@H](N)F)[C@@H]1N, C16H23FN4O2:

Rotational constants (GHz): 0.412, 0.130, 0.115

46
Cc1cc(C(N)=O)ccc1C(=O)C[C@@H]1CNC[C@@H]([C@H](N)F)[C@@H]1N C16H23FN4O2
H -1.56 -4.54 1.30
C 0.07 3.20 0.96
O 4.06 -4.06 -0.88
H -1.89 -3.14 2.33
C 3.11 -4.43 -0.21
H 2.31 -5.97 0.90
O -2.00 -0.77 1.59
C -0.20 -2.93 1.01
C -0.33 0.88 1.80
H 0.99 3.23 1.55
H -1.76 4.56 -0.48
H 1.76 -0.15 0.82
H -1.05 1.32 2.49
C -0.24 1.76 0.54
N -2.67 2.06 0.52
H 1.14 1.71 -3.40
H -1.61 0.70 -0.73
H 0.64 0.87 2.30
H 0.58 1.41 -0.09
H -2.46 2.82 -1.86
H -3.49 2.17 -0.07
H 1.04 3.81 -0.70
C -1.57 -3.46 1.34
C 0.17 -1.57 1.09
H 1.04 3.15 -2.65
N 2.91 -5.73 0.14
F -1.15 2.82 -3.82
C -1.51 1.71 -0.31
N 0.73 2.19 -2.61
C -0.81 -0.52 1.51
C -0.69 2.12 -2.68
H -2.88 1.29 1.14
H -0.76 4.71 -1.91
H 3.41 -1.82 0.04
C -0.95 4.09 -1.04
C 0.77 -3.85 0.60
H 3.67 -6.36 -0.07
C 2.41 -2.11 0.32
H -2.32 -3.08 0.64
H -0.74 3.57 1.58
C 1.47 -1.19 0.75
H -0.98 1.08 -2.84
C -1.44 2.70 -1.49
N 0.23 4.10 -0.18
H 0.48 -4.89 0.51
C 2.06 -3.46 0.25

Cc1cc(C(N)=O)ccc1C(=O)C[C@@H]1CNC[C@@H]([C@H](N)F)[C@H]1N, C16H23FN4O2:

Rotational constants (GHz): 0.491, 0.103, 0.093

46
Cc1cc(C(N)=O)ccc1C(=O)C[C@@H]1CNC[C@@H]([C@H](N)F)[C@H]1N C16H23FN4O2
C 0.33 -0.88 -0.07
C 2.48 3.52 -1.69
F -0.16 -3.53 3.83
H -0.80 -1.28 4.95
C 1.06 1.82 -2.73
H 0.13 2.25 -4.59
H 0.74 0.59 -4.46
H -2.82 -2.25 -0.45
H 0.06 -0.06 0.61
O 0.24 -0.94 -2.45
C 2.00 1.49 -0.51
C -1.35 -2.76 3.69
H -2.15 -3.49 3.63
H 3.07 6.70 -2.50
C 0.25 1.40 -3.92
N 2.68 5.77 -2.58
H -2.14 -0.81 -1.20
H -3.33 -2.18 1.98
H -1.25 -4.44 0.22
C -0.68 -2.78 1.25
H -1.68 -2.48 5.67
C 1.69 3.07 -2.75
C -1.24 -1.95 2.42
H 2.12 0.88 0.37
C 2.64 2.72 -0.57
C 3.17 4.85 -1.70
H 1.28 -1.27 0.29
C -0.73 -1.98 -0.06
C 0.56 -0.31 -1.46
H 1.58 3.67 -3.64
N -1.48 -4.00 1.10
H -2.13 0.24 0.90
H 1.75 5.69 -2.94
O 4.13 5.07 -0.99
H 0.37 -3.00 1.48
H -1.22 -4.66 1.82
H -0.54 -1.12 2.61
C 1.22 1.03 -1.57
N -1.56 -1.94 4.82
N -2.65 -0.62 0.81
H 3.27 3.07 0.24
H -0.49 -2.66 -0.88
C -2.62 -1.36 2.07
H -2.96 -0.71 2.87
C -2.13 -1.42 -0.30
H -0.73 1.03 -3.63

Cc1cc([C@@H](N)Cc2ccccc2N(C)c2nc[nH]n2)nnn1, C15H18N8:

Rotational constants (GHz): 0.313, 0.287, 0.232

41
Cc1cc([C@@H](N)Cc2ccccc2N(C)c2nc[nH]n2)nnn1 C15H18N8
H 2.09 3.48 1.84
H 2.17 0.73 -2.89
H 0.23 -4.70 -1.55
N -2.16 -0.22 -1.64
H 2.86 -0.73 1.61
C -0.47 1.44 -1.65
H -2.02 2.44 0.26
C -2.23 1.37 0.19
H 0.08 -1.68 3.57
H 3.70 1.59 1.78
H -4.12 1.73 -0.48
H 1.35 0.95 -4.44
N -1.64 -0.76 -2.72
N -3.67 1.20 0.26
C 0.80 -0.15 1.55
C 1.34 1.23 -3.39
H 0.56 -2.41 -2.69
H -0.33 3.03 1.69
C 2.17 0.10 1.63
C 0.45 -2.19 0.33
N 0.26 -3.54 0.25
C -0.12 0.90 1.54
H 1.56 -2.47 2.98
C 0.37 2.20 1.66
C -1.60 0.86 -1.09
C 0.34 -3.75 -1.05
N 0.34 -1.51 1.52
N 0.59 -2.61 -1.70
N -0.54 -0.28 -3.27
C 1.73 2.46 1.75
C 0.51 -2.26 2.76
H -2.13 1.04 2.29
H -1.80 -0.40 1.33
N 0.66 -1.57 -0.82
H -0.02 -3.21 2.66
C -1.60 0.66 1.40
H -3.89 0.23 0.06
C 0.06 0.80 -2.75
H -0.01 2.31 -1.21
C 2.64 1.40 1.72
H 1.49 2.30 -3.29